Computed conformers (gas phase, atoms numbered as in the SMILES, hydrogens last, machine-learned potential, ±0.4 kJ/mol)

C=C/C=C(/C(=O)C#N)C(F)F:

conformer: shape | relative energy (kJ/mol)
- 1: C1-C2-C3-C4 179°; C3-C4-C5-O6 179°; C3-C4-C9-F10 59° | 0.0
- 2: C1-C2-C3-C4 180°; C3-C4-C5-O6 -180°; C3-C4-C9-F10 -121° | 12.7
- 3: C1-C2-C3-C4 -180°; C3-C4-C5-O6 0°; C3-C4-C9-F10 121° | 18.0
- 4: C1-C2-C3-C4 -43°; C3-C4-C5-O6 -169°; C3-C4-C9-F10 105° | 23.7
- 5: C1-C2-C3-C4 -42°; C3-C4-C5-O6 14°; C3-C4-C9-F10 104° | 28.2

C=C/C=C(\C(=O)C#N)C(F)F:

- 1: C1-C2-C3-C4 -179°; C3-C4-C5-O6 175°; C3-C4-C9-F10 104° | 0.0
- 2: C1-C2-C3-C4 180°; C3-C4-C5-O6 14°; C3-C4-C9-F10 -113° | 0.9
- 3: C1-C2-C3-C4 180°; C3-C4-C5-O6 0°; C3-C4-C9-F10 121° | 5.1
- 4: C1-C2-C3-C4 -45°; C3-C4-C5-O6 147°; C3-C4-C9-F10 115° | 15.0
- 5: C1-C2-C3-C4 -44°; C3-C4-C5-O6 36°; C3-C4-C9-F10 -125° | 22.6